# Calculated geometry (gas phase, Å, at the energy minimum)

## CC(=O)[C@@]1(NN)CC[C@@H]2CCCCN[C@H]2N1, C11H22N4O

Rotational constants (GHz): 1.024, 0.333, 0.313

38
CC(=O)[C@@]1(NN)CC[C@@H]2CCCCN[C@H]2N1 C11H22N4O
C 0.54 -0.32 -0.24
H 1.96 1.67 -2.20
C -0.13 0.57 3.86
H 2.95 -0.29 -2.95
H -3.04 -0.43 1.15
H -0.20 -0.92 -0.79
N 0.23 -0.32 1.19
H 0.43 1.38 3.41
N -1.98 -2.10 1.48
C -0.98 1.61 -0.53
H -1.08 2.64 -0.87
H 1.13 -2.41 -1.73
H 0.56 -0.28 3.92
C -1.31 0.18 3.02
C -1.37 1.50 0.93
C -1.13 0.10 1.49
C 1.97 -1.70 -1.66
H 2.88 -2.30 -1.59
H 0.88 0.47 -4.15
H 1.10 1.71 -0.09
O -2.40 -0.04 3.50
H -1.66 1.00 -1.14
H 2.06 -1.56 -3.78
H -0.47 0.83 4.86
C 0.92 1.32 -2.19
H -2.42 1.76 1.08
H -2.32 -2.77 0.81
H -0.78 2.21 1.51
C 0.46 1.12 -0.74
H 0.34 2.13 -2.63
N -2.13 -0.80 0.91
H 0.34 -1.28 1.51
H 2.58 -0.35 -0.23
C 2.02 -0.87 -2.94
C 0.85 0.10 -3.12
H -2.53 -2.18 2.33
H -0.10 -0.42 -3.01
N 1.81 -0.99 -0.40

## CC(=O)[C@@]1(NN)CC[C@H]2CCCCN[C@@H]2N1, C11H22N4O

Rotational constants (GHz): 0.856, 0.366, 0.355

38
CC(=O)[C@@]1(NN)CC[C@H]2CCCCN[C@@H]2N1 C11H22N4O
H 0.87 -2.71 0.68
H -2.14 -2.73 -1.16
H 2.76 -1.18 0.54
H 0.83 -0.46 1.95
H 1.76 1.54 2.47
H -1.46 -4.48 0.54
N -1.08 -0.76 0.20
H -2.43 -3.22 0.90
C -0.44 -1.76 -0.67
N -1.26 -2.97 -0.73
H 2.61 3.21 0.75
H -0.92 2.82 -0.45
N -1.03 1.41 1.13
N -1.50 -3.47 0.59
H -0.05 0.82 -0.64
C -0.45 -1.21 -2.12
C -0.26 0.44 0.37
C 1.94 1.30 1.42
H -1.15 -1.21 1.12
H 0.56 4.38 0.62
H 2.06 -0.34 -0.84
O 0.56 -1.15 -2.77
C 0.51 3.38 1.05
H -2.29 -1.64 -3.08
H 1.69 2.36 -0.46
H -1.63 3.39 1.06
H -2.00 1.17 0.99
C 1.73 2.58 0.61
C 0.98 -2.11 -0.22
C 1.81 -0.87 0.09
H 2.99 1.00 1.36
H -1.60 -0.08 -3.50
H 1.45 -2.71 -0.99
H -2.41 -0.32 -1.92
C 1.08 0.09 1.03
C -1.78 -0.77 -2.68
H 0.53 3.49 2.13
C -0.83 2.78 0.64

## OC[C@@H]1CC[C@@]2([C@H](O)c3nccnc3B(O)O)CCCNCC[C@H]12, C16H26BN3O4

Rotational constants (GHz): 0.331, 0.211, 0.151

50
OC[C@@H]1CC[C@@]2([C@H](O)c3nccnc3B(O)O)CCCNCC[C@H]12 C16H26BN3O4
H 1.33 -1.05 5.59
C -0.38 0.30 0.03
C -2.46 -1.05 -2.05
O 2.94 0.96 -3.01
C 1.40 1.83 -0.74
C -1.03 -0.64 -2.38
C -2.87 1.14 0.27
H -2.48 -1.61 -1.12
H -0.39 -1.52 -2.31
H -4.72 1.09 -0.79
O 4.38 0.29 2.42
C 1.19 -1.08 4.51
C 0.39 1.59 0.38
C 0.81 1.14 -1.99
B 3.37 -0.24 1.68
C 2.03 -0.63 2.42
N -3.36 0.11 -1.99
H -1.50 0.57 1.82
H 0.84 1.55 1.37
N 2.19 -0.63 3.76
H -4.22 -0.47 -0.13
H -2.81 -1.73 -2.83
H 1.57 2.89 -0.91
H -0.70 -2.43 0.79
O 3.55 -0.48 0.35
H -2.08 -0.76 0.87
N -0.15 -1.58 2.63
C 0.81 -1.05 1.86
H 1.39 -0.93 -0.18
C -3.86 0.43 -0.65
C -0.51 0.49 -1.51
H 0.57 1.88 -2.75
H -0.74 -2.04 4.55
H -1.00 -0.29 -3.41
H 4.11 0.31 3.34
H -1.26 1.28 -1.61
C 0.46 -0.96 0.39
H 3.52 0.41 -3.53
H 1.35 -0.26 -3.54
C 1.79 0.19 -2.65
H 2.36 1.39 -0.50
H -2.50 2.04 -0.21
H -4.15 -0.04 -2.59
C -1.72 0.26 0.80
H -0.34 2.41 0.41
H 4.42 -0.20 0.05
H 2.09 -0.61 -1.97
H -3.45 1.47 1.13
O -0.20 -2.16 0.01
C 0.04 -1.60 3.94

## COCSCOC, C4H10O2S

Rotational constants (GHz): 5.035, 1.086, 1.024

17
COCSCOC C4H10O2S
S 0.70 0.63 -0.62
H -0.50 2.80 0.75
O -0.61 0.97 1.73
H 0.26 2.74 2.35
H 1.55 -1.86 -1.67
C 0.59 -2.38 -1.76
C 0.54 0.42 1.17
H 1.45 0.85 1.61
H 0.51 -0.65 1.38
H 0.23 -2.29 -2.79
C -0.58 2.38 1.76
H -1.51 -0.25 -0.49
H 0.72 -3.42 -1.52
O -0.36 -1.85 -0.86
H -0.84 -0.31 -2.15
C -0.64 -0.50 -1.09
H -1.51 2.71 2.21

## Cc1ccc(-c2ccco2)s1, C9H8OS

Rotational constants (GHz): 3.284, 0.553, 0.474

19
Cc1ccc(-c2ccco2)s1 C9H8OS
S 0.24 1.37 0.65
H 2.84 0.34 -0.74
C -1.32 -0.59 0.12
H 3.85 -1.75 -2.19
C 2.33 -0.55 -1.05
C -2.08 0.34 0.87
H -2.90 2.50 2.28
H -1.28 2.76 2.93
C -0.03 -0.18 -0.08
O 0.71 -2.06 -1.34
C 2.85 -1.64 -1.81
H -3.12 0.19 1.14
C -1.38 1.45 1.23
C -1.85 2.64 2.01
H 1.75 -3.47 -2.44
H -1.77 3.56 1.43
H -1.69 -1.53 -0.25
C 1.84 -2.52 -1.96
C 1.02 -0.85 -0.79

## C=CCCO/C=C\[N+](=O)[O-], C6H9NO3

Rotational constants (GHz): 2.931, 0.582, 0.513

19
C=CCCO/C=C\[N+](=O)[O-] C6H9NO3
O 0.65 -0.10 -0.38
H -0.40 2.39 1.53
H 2.57 -2.63 -1.43
C 1.75 -1.94 -1.42
C -1.78 0.96 0.74
H -0.39 2.27 -0.23
C 0.72 0.76 0.77
H 0.67 0.14 1.67
O -0.16 -1.41 -2.60
H -1.97 0.28 -0.08
H 1.66 1.31 0.74
H 2.39 -0.97 0.29
H -3.60 0.55 1.71
C -0.47 1.69 0.70
C -2.67 1.10 1.72
N 0.82 -2.13 -2.51
O 1.10 -3.04 -3.28
H -2.50 1.77 2.55
C 1.62 -1.00 -0.47